## Bond lengths and angles, calculated (gas phase, atoms numbered as in the SMILES, hydrogens last)

### CC/C(=N\CBr)OC

| bond | length (Å) |
| --- | --- |
| C1-C2 | 1.529 |
| C2-C3 | 1.500 |
| C3=N4 | 1.275 |
| N4-C5 | 1.423 |
| C5-Br6 | 1.976 |
| C3-O7 | 1.340 |
| O7-C8 | 1.428 |
| C1-H9 | 1.087 |
| C1-H10 | 1.088 |
| C1-H11 | 1.088 |
| C2-H12 | 1.090 |
| C2-H13 | 1.087 |
| C5-H14 | 1.088 |
| C5-H15 | 1.082 |
| C8-H16 | 1.084 |
| C8-H17 | 1.087 |
| C8-H18 | 1.087 |

| angle | value (degrees) |
| --- | --- |
| C1-C2-C3 | 111.4 |
| C2-C3-N4 | 129.9 |
| C2-C3-O7 | 110.5 |
| N4-C3-O7 | 119.6 |
| C3-N4-C5 | 119.2 |
| N4-C5-Br6 | 112.8 |
| C3-O7-C8 | 116.2 |

### CC/C(=N/CC(=O)OC)OC

| bond | length (Å) |
| --- | --- |
| C1-C2 | 1.518 |
| C2-C3 | 1.500 |
| C3=N4 | 1.267 |
| N4-C5 | 1.445 |
| C5-C6 | 1.515 |
| C6=O7 | 1.202 |
| C6-O8 | 1.345 |
| O8-C9 | 1.430 |
| C3-O10 | 1.361 |
| O10-C11 | 1.421 |
| C1-H12 | 1.087 |
| C1-H13 | 1.089 |
| C1-H14 | 1.087 |
| C2-H15 | 1.093 |
| C2-H16 | 1.092 |
| C5-H17 | 1.088 |
| C5-H18 | 1.093 |
| C9-H19 | 1.084 |
| C9-H20 | 1.087 |
| C9-H21 | 1.087 |
| C11-H22 | 1.085 |
| C11-H23 | 1.089 |
| C11-H24 | 1.089 |

| angle | value (degrees) |
| --- | --- |
| C1-C2-C3 | 113.0 |
| C2-C3-N4 | 121.5 |
| C2-C3-O10 | 118.1 |
| N4-C3-O10 | 120.3 |
| C3-N4-C5 | 116.5 |
| N4-C5-C6 | 112.4 |
| C5-C6-O7 | 126.6 |
| C5-C6-O8 | 109.8 |
| O7-C6-O8 | 123.6 |
| C6-O8-C9 | 114.4 |
| C3-O10-C11 | 118.9 |

### CC/C(=N\CC(=O)OC)OC

| bond | length (Å) |
| --- | --- |
| C1-C2 | 1.527 |
| C2-C3 | 1.502 |
| C3=N4 | 1.270 |
| N4-C5 | 1.440 |
| C5-C6 | 1.515 |
| C6=O7 | 1.203 |
| C6-O8 | 1.342 |
| O8-C9 | 1.432 |
| C3-O10 | 1.347 |
| O10-C11 | 1.425 |
| C1-H12 | 1.089 |
| C1-H13 | 1.088 |
| C1-H14 | 1.087 |
| C2-H15 | 1.092 |
| C2-H16 | 1.087 |
| C5-H17 | 1.095 |
| C5-H18 | 1.088 |
| C9-H19 | 1.087 |
| C9-H20 | 1.087 |
| C9-H21 | 1.084 |
| C11-H22 | 1.085 |
| C11-H23 | 1.087 |
| C11-H24 | 1.088 |

| angle | value (degrees) |
| --- | --- |
| C1-C2-C3 | 112.2 |
| C2-C3-N4 | 130.3 |
| C2-C3-O10 | 110.1 |
| N4-C3-O10 | 119.7 |
| C3-N4-C5 | 119.3 |
| N4-C5-C6 | 113.1 |
| C5-C6-O7 | 125.9 |
| C5-C6-O8 | 110.3 |
| O7-C6-O8 | 123.8 |
| C6-O8-C9 | 114.4 |
| C3-O10-C11 | 115.9 |

### CC/C(=N/CNC(C)=O)OC

| bond | length (Å) |
| --- | --- |
| C1-C2 | 1.518 |
| C2-C3 | 1.501 |
| C3=N4 | 1.266 |
| N4-C5 | 1.445 |
| C5-N6 | 1.447 |
| N6-C7 | 1.350 |
| C7-C8 | 1.510 |
| C7=O9 | 1.222 |
| C3-O10 | 1.359 |
| O10-C11 | 1.423 |
| C1-H12 | 1.087 |
| C1-H13 | 1.089 |
| C1-H14 | 1.087 |
| C2-H15 | 1.093 |
| C2-H16 | 1.092 |
| C5-H17 | 1.092 |
| C5-H18 | 1.092 |
| N6-H19 | 1.003 |
| C8-H20 | 1.088 |
| C8-H21 | 1.087 |
| C8-H22 | 1.088 |
| C11-H23 | 1.089 |
| C11-H24 | 1.084 |
| C11-H25 | 1.089 |

| angle | value (degrees) |
| --- | --- |
| C1-C2-C3 | 113.0 |
| C2-C3-N4 | 121.6 |
| C2-C3-O10 | 118.8 |
| N4-C3-O10 | 119.6 |
| C3-N4-C5 | 117.1 |
| N4-C5-N6 | 106.6 |
| C5-N6-C7 | 121.5 |
| N6-C7-C8 | 116.0 |
| N6-C7-O9 | 121.8 |
| C8-C7-O9 | 122.2 |
| C3-O10-C11 | 119.8 |

### CC/C(=N/Cc1ccc(C(F)(F)F)cc1)OC

| bond | length (Å) |
| --- | --- |
| C1-C2 | 1.518 |
| C2-C3 | 1.502 |
| C3=N4 | 1.266 |
| N4-C5 | 1.450 |
| C5-C6 | 1.508 |
| C6:C7 | 1.397 |
| C7:C8 | 1.385 |
| C8:C9 | 1.393 |
| C9-C10 | 1.497 |
| C10-F11 | 1.343 |
| C10-F12 | 1.340 |
| C10-F13 | 1.337 |
| C9:C14 | 1.387 |
| C14:C15 | 1.393 |
| C3-O16 | 1.363 |
| O16-C17 | 1.422 |
| C15:C6 | 1.390 |
| C1-H18 | 1.089 |
| C1-H19 | 1.087 |
| C1-H20 | 1.087 |
| C2-H21 | 1.092 |
| C2-H22 | 1.093 |
| C5-H23 | 1.094 |
| C5-H24 | 1.095 |
| C7-H25 | 1.083 |
| C8-H26 | 1.081 |
| C14-H27 | 1.080 |
| C15-H28 | 1.079 |
| C17-H29 | 1.088 |
| C17-H30 | 1.085 |
| C17-H31 | 1.089 |

| angle | value (degrees) |
| --- | --- |
| C1-C2-C3 | 112.9 |
| C2-C3-N4 | 121.6 |
| C2-C3-O16 | 118.6 |
| N4-C3-O16 | 119.9 |
| C3-N4-C5 | 117.2 |
| N4-C5-C6 | 112.1 |
| C5-C6-C7 | 118.8 |
| C5-C6-C15 | 122.2 |
| C7-C6-C15 | 118.9 |
| C6-C7-C8 | 120.9 |
| C7-C8-C9 | 119.6 |
| C8-C9-C10 | 119.0 |
| C8-C9-C14 | 120.1 |
| C10-C9-C14 | 120.9 |

### CC/C(=N/Cc1ccc(N)cc1)OC

| bond | length (Å) |
| --- | --- |
| C1-C2 | 1.518 |
| C2-C3 | 1.503 |
| C3=N4 | 1.264 |
| N4-C5 | 1.453 |
| C5-C6 | 1.508 |
| C6:C7 | 1.394 |
| C7:C8 | 1.388 |
| C8:C9 | 1.395 |
| C9-N10 | 1.403 |
| C9:C11 | 1.394 |
| C11:C12 | 1.390 |
| C3-O13 | 1.366 |
| O13-C14 | 1.421 |
| C12:C6 | 1.391 |
| C1-H15 | 1.087 |
| C1-H16 | 1.087 |
| C1-H17 | 1.089 |
| C2-H18 | 1.093 |
| C2-H19 | 1.092 |
| C5-H20 | 1.094 |
| C5-H21 | 1.095 |
| C7-H22 | 1.083 |
| C8-H23 | 1.083 |
| N10-H24 | 1.007 |
| N10-H25 | 1.007 |
| C11-H26 | 1.083 |
| C12-H27 | 1.080 |
| C14-H28 | 1.089 |
| C14-H29 | 1.089 |
| C14-H30 | 1.085 |

| angle | value (degrees) |
| --- | --- |
| C1-C2-C3 | 112.8 |
| C2-C3-N4 | 121.5 |
| C2-C3-O13 | 118.4 |
| N4-C3-O13 | 120.1 |
| C3-N4-C5 | 117.5 |
| N4-C5-C6 | 111.9 |
| C5-C6-C7 | 119.7 |
| C5-C6-C12 | 122.3 |
| C7-C6-C12 | 118.0 |
| C6-C7-C8 | 121.4 |
| C7-C8-C9 | 120.3 |
| C8-C9-N10 | 120.6 |
| C8-C9-C11 | 118.5 |
| N10-C9-C11 | 120.8 |